**Heats of reaction, calculated (isolated molecules, 298.15 K, ±0.019 to 0.04 eV)**

reaction	type	ΔH (eV)
CS(=O)(=O)c1nnc[nH]1 + ClCl (chlorine) = CS(=O)(=O)c1nnc(Cl)[nH]1 + Cl (hydrogen chloride)	chlorination of the aromatic ring	-1.084
CS(=O)(=O)c1nnc[nH]1 + O[N+](=O)[O-] (nitric acid) = CS(=O)(=O)c1nnc([N+](=O)[O-])[nH]1 + O (water)	nitration of the aromatic ring with nitric acid	-0.872
CS(=O)(=O)c1nnc[nH]1 + ClCl (chlorine) = O=S(=O)(CCl)c1nnc[nH]1 + Cl (hydrogen chloride)	chlorination of a saturated carbon	-0.995
COc1ccoc1C(C)C + ClCl (chlorine) = CC(C)c1occc1OCCl + Cl (hydrogen chloride)	chlorination of a saturated carbon	-1.343
COc1ccoc1C(C)C + C (methane) = CCC (propane) + COc1ccoc1C	exchange of groups with methane	0.159
COc1ccoc1C(C)C + ClCl (chlorine) = COc1cc(Cl)oc1C(C)C + Cl (hydrogen chloride)	chlorination of the aromatic ring	-1.170
COc1ccoc1C(C)C + ClCl (chlorine) = COc1c(Cl)coc1C(C)C + Cl (hydrogen chloride)	chlorination of the aromatic ring	-1.125
CC(C)CC=Cc1cccc(C(F)(F)F)c1 + Br (hydrogen bromide) = CC(C)CC(Br)Cc1cccc(C(F)(F)F)c1	addition of hydrogen bromide to the C=C bond	-0.663
CC(C)CC=Cc1cccc(C(F)(F)F)c1 + Cl (hydrogen chloride) = CC(C)CCC(Cl)c1cccc(C(F)(F)F)c1	addition of hydrogen chloride to the C=C bond	-0.491
CC(C)CC=Cc1cccc(C(F)(F)F)c1 + ClCl (chlorine) = CC(C)C(Cl)C=Cc1cccc(C(F)(F)F)c1 + Cl (hydrogen chloride)	chlorination of a saturated carbon	-1.313
CC(C)CC=Cc1cccc(C(F)(F)F)c1 + ClCl (chlorine) = CC(C)CC=Cc1cc(C(F)(F)F)ccc1Cl + Cl (hydrogen chloride)	chlorination of the aromatic ring	-1.237
CCN=CCO + [H][H] (hydrogen) = CCNCCO	hydrogenation of the C=N bond	-0.857
CCN=CCO + ClCl (chlorine) = CCN=CC(O)Cl + Cl (hydrogen chloride)	chlorination of a saturated carbon	-1.422
CCN=CCO + ClCl (chlorine) = OCC=NCCCl + Cl (hydrogen chloride)	chlorination of a saturated carbon	-1.228
CCN=CCO = CCN=CC=O + [H][H] (hydrogen)	loss of hydrogen from the alcohol	0.870